Vibrations, calculated (isolated molecules, harmonic):

**C[Si](C)(C)COC(=S)CBr, C6H13BrOSSi**

Frequencies (harmonic, cm-1): 30, 39, 48, 66, 112, 145, 150, 164, 184, 190, 207, 210, 223, 308, 312, 361, 530, 564, 606, 668, 682, 690, 694, 710, 719, 746, 782, 826, 870, 872, 883, 889, 1011, 1130, 1218, 1255, 1269, 1290, 1292, 1297, 1303, 1364, 1454, 1458, 1461, 1462, 1469, 1471, 1473, 1477, 3027, 3027, 3028, 3053, 3109, 3111, 3112, 3113, 3114, 3115, 3116, 3121, 3211
Zero-point energy: 4.891 eV
Entropy at 298.15 K (vibrations below 60 cm^-1 counted as 60): 514.0 J/(mol K)
Rotational constants (GHz): 0.947, 0.427, 0.347

**C[Si](C)(C)COC(=S)COC(F)(F)F, C7H13F3O2SSi**

Frequencies (harmonic, cm-1): 17, 27, 35, 42, 57, 75, 141, 148, 156, 160, 162, 168, 199, 208, 238, 255, 266, 291, 339, 446, 487, 502, 554, 615, 625, 646, 675, 677, 681, 702, 718, 725, 772, 806, 819, 862, 870, 884, 885, 999, 1041, 1094, 1194, 1223, 1236, 1240, 1277, 1291, 1292, 1299, 1314, 1331, 1351, 1419, 1457, 1460, 1461, 1465, 1471, 1474, 1478, 1488, 3029, 3029, 3030, 3033, 3083, 3094, 3112, 3112, 3114, 3114, 3116, 3117, 3154
Zero-point energy: 5.420 eV
Entropy at 298.15 K (vibrations below 60 cm^-1 counted as 60): 573.4 J/(mol K)
Rotational constants (GHz): 0.686, 0.336, 0.260

**C[Si](C)(C)COC(=S)C[Si](C)(C)C, C9H22OSSi2**

Frequencies (harmonic, cm-1): 21, 27, 38, 55, 77, 91, 141, 148, 154, 158, 158, 161, 169, 172, 176, 180, 191, 203, 217, 219, 236, 242, 266, 287, 400, 509, 570, 626, 641, 676, 679, 680, 686, 694, 702, 711, 715, 719, 727, 759, 786, 794, 818, 821, 866, 868, 872, 876, 883, 889, 1006, 1107, 1147, 1234, 1237, 1287, 1289, 1290, 1290, 1296, 1296, 1303, 1328, 1450, 1453, 1456, 1457, 1460, 1461, 1461, 1465, 1467, 1470, 1471, 1475, 1477, 1478, 3025, 3026, 3027, 3027, 3028, 3028, 3028, 3053, 3073, 3107, 3110, 3110, 3110, 3110, 3112, 3112, 3112, 3113, 3115, 3116, 3120, 3127
Zero-point energy: 7.883 eV
Entropy at 298.15 K (vibrations below 60 cm^-1 counted as 60): 626.4 J/(mol K)
Rotational constants (GHz): 0.834, 0.279, 0.244